**Computed dissociation curves (isolated molecules, molecules kept rigid in the shapes that they have in contact, zero with the same shapes far apart, from a machine-learned potential, ±0.1 kcal/mol)**

**C=C(O)COC and pyrrole (c1cc[nH]c1), O···H**

| distance (Å) | energy (kcal/mol) |
| --- | --- |
| 1.60 | -2.0 |
| 1.80 | -5.1 |
| 2.00 | -5.8 |
| 2.20 | -5.4 |
| 2.40 | -4.7 |
| 2.70 | -3.6 |
| 3.00 | -2.7 |
| 3.50 | -1.7 |
| 4.00 | -1.1 |
| 5.00 | -0.5 |
| 6.00 | -0.3 |
| 8.00 | -0.1 |

**C[C@@H](O)[SiH3] and acetamide (CC(N)=O), H···O**

| distance (Å) | energy (kcal/mol) |
| --- | --- |
| 1.44 | -4.3 |
| 1.64 | -10.1 |
| 1.84 | -11.4 |
| 2.04 | -10.7 |
| 2.24 | -9.3 |
| 2.54 | -7.0 |
| 2.84 | -5.0 |
| 3.34 | -2.8 |
| 3.84 | -1.6 |
| 4.84 | -0.6 |
| 5.84 | -0.3 |
| 7.84 | -0.1 |

**C[C@@](O)([SiH3])C#N and acetic acid (CC(=O)O), N···H**

| distance (Å) | energy (kcal/mol) |
| --- | --- |
| 1.54 | -5.8 |
| 1.74 | -12.5 |
| 1.94 | -14.0 |
| 2.14 | -13.2 |
| 2.34 | -11.5 |
| 2.64 | -8.8 |
| 2.94 | -6.6 |
| 3.44 | -4.0 |
| 3.94 | -2.5 |
| 4.94 | -1.1 |
| 5.94 | -0.5 |
| 7.94 | -0.2 |